## Computed conformers (isolated molecules, atoms numbered as in the SMILES, hydrogens last, ±0.1 kcal/mol)

### C[Si](C)(C)[C@@H]1C(=O)NC(=O)[C@@H]1Cl

| conformer | shape | relative energy (kcal/mol) |
| --- | --- | --- |
| 1 | C1-Si2-C5-C6 48° | 0.00 |
| 2 | C1-Si2-C5-C6 -173° | 0.12 |

### COC(=O)CC(=O)C(=O)Cc1ccncc1

| conformer | shape | relative energy (kcal/mol) |
| --- | --- | --- |
| 1 | C1-O2-C3-O4 0°; O2-C3-C5-C6 -166°; C3-C5-C6-O7 -121°; C5-C6-C8-O9 19°; C6-C8-C10-C11 74° | 0.00 |
| 2 | C1-O2-C3-O4 0°; O2-C3-C5-C6 176°; C3-C5-C6-O7 120°; C5-C6-C8-O9 -30°; C6-C8-C10-C11 177° | 0.11 |
| 3 | C1-O2-C3-O4 0°; O2-C3-C5-C6 169°; C3-C5-C6-O7 116°; C5-C6-C8-O9 -14°; C6-C8-C10-C11 89° | 0.16 |
| 4 | C1-O2-C3-O4 0°; O2-C3-C5-C6 172°; C3-C5-C6-O7 121°; C5-C6-C8-O9 -27°; C6-C8-C10-C11 -177° | 0.30 |

### Cc1ccc([C@@](N)(C#N)C[SiH3])cc1

| conformer | shape | relative energy (kcal/mol) |
| --- | --- | --- |
| 1 | C4-C5-C6-N7 46°; C5-C6-N7-H19 -180°; C5-C6-C10-Si11 -52° | 0.00 |
| 2 | C4-C5-C6-N7 -146°; C5-C6-N7-H19 179°; C5-C6-C10-Si11 -176° | 0.86 |
| 3 | C4-C5-C6-N7 24°; C5-C6-N7-H19 53°; C5-C6-C10-Si11 173° | 2.58 |
| 4 | C4-C5-C6-N7 -128°; C5-C6-N7-H19 52°; C5-C6-C10-Si11 -52° | 2.63 |
| 5 | C4-C5-C6-N7 109°; C5-C6-N7-H19 56°; C5-C6-C10-Si11 173° | 3.24 |

### N#CCCSC[C@@H]1CO1

| conformer | shape | relative energy (kcal/mol) |
| --- | --- | --- |
| 1 | C2-C3-C4-S5 175°; C3-C4-S5-C6 93°; C4-S5-C6-C7 -69°; S5-C6-C7-C8 150° | 0.00 |
| 2 | C2-C3-C4-S5 -57°; C3-C4-S5-C6 -59°; C4-S5-C6-C7 -58°; S5-C6-C7-C8 152° | 0.03 |
| 3 | C2-C3-C4-S5 62°; C3-C4-S5-C6 92°; C4-S5-C6-C7 -68°; S5-C6-C7-C8 151° | 0.34 |
| 4 | C2-C3-C4-S5 -178°; C3-C4-S5-C6 -94°; C4-S5-C6-C7 89°; S5-C6-C7-C8 24° | 0.96 |
| 5 | C2-C3-C4-S5 -180°; C3-C4-S5-C6 -175°; C4-S5-C6-C7 -66°; S5-C6-C7-C8 151° | 1.14 |

### N[C@@](S)(CO)COc1nnns1

| conformer | shape | relative energy (kcal/mol) |
| --- | --- | --- |
| 1 | H13-N1-C2-S3 -58°; N1-C2-S3-H15 160°; N1-C2-C4-O5 -178°; C2-C4-O5-H18 -84°; N1-C2-C6-O7 -55°; hydrogen bond O5-H···N9 2.01 Å | 0.00 |
| 2 | H13-N1-C2-S3 -75°; N1-C2-S3-H15 -172°; N1-C2-C4-O5 -59°; C2-C4-O5-H18 -62°; N1-C2-C6-O7 179° | 1.71 |
| 3 | H13-N1-C2-S3 -50°; N1-C2-S3-H15 -173°; N1-C2-C4-O5 60°; C2-C4-O5-H18 -50°; N1-C2-C6-O7 59° | 2.01 |
| 4 | H13-N1-C2-S3 -53°; N1-C2-S3-H15 164°; N1-C2-C4-O5 -180°; C2-C4-O5-H18 -178°; N1-C2-C6-O7 -60° | 2.26 |
| 5 | H13-N1-C2-S3 -50°; N1-C2-S3-H15 172°; N1-C2-C4-O5 59°; C2-C4-O5-H18 -49°; N1-C2-C6-O7 56° | 2.53 |

### N#C[C@@H](Cc1ccco1)c1ccccc1

| conformer | shape | relative energy (kcal/mol) |
| --- | --- | --- |
| 1 | C2-C3-C4-C5 -176°; C3-C4-C5-C6 -115°; C2-C3-C10-C11 149° | 0.00 |
| 2 | C2-C3-C4-C5 -62°; C3-C4-C5-C6 107°; C2-C3-C10-C11 -28° | 0.77 |
| 3 | C2-C3-C4-C5 -178°; C3-C4-C5-C6 83°; C2-C3-C10-C11 147° | 1.15 |
| 4 | C2-C3-C4-C5 66°; C3-C4-C5-C6 97°; C2-C3-C10-C11 149° | 1.58 |
| 5 | C2-C3-C4-C5 64°; C3-C4-C5-C6 94°; C2-C3-C10-C11 152° | 1.59 |